**Bond lengths and angles, computed (isolated molecules, atoms numbered as in the SMILES, hydrogens last)**

c1nc2cc3c(nc2[nH]1)CCC3:

{"bond": "C1:N2", "length_angstrom": 1.307}
{"bond": "N2:C3", "length_angstrom": 1.386}
{"bond": "C3:C4", "length_angstrom": 1.394}
{"bond": "C4:C5", "length_angstrom": 1.384}
{"bond": "C5:C6", "length_angstrom": 1.410}
{"bond": "C6:N7", "length_angstrom": 1.330}
{"bond": "N7:C8", "length_angstrom": 1.329}
{"bond": "C8:N9", "length_angstrom": 1.375}
{"bond": "C6-C10", "length_angstrom": 1.504}
{"bond": "C10-C11", "length_angstrom": 1.537}
{"bond": "C11-C12", "length_angstrom": 1.541}
{"bond": "N9:C1", "length_angstrom": 1.369}
{"bond": "C8:C3", "length_angstrom": 1.406}
{"bond": "C12-C5", "length_angstrom": 1.506}

{"angle": "N2-C1-N9", "value_degrees": 113.9}
{"angle": "C1-N2-C3", "value_degrees": 104.3}
{"angle": "N2-C3-C4", "value_degrees": 131.4}
{"angle": "N2-C3-C8", "value_degrees": 110.4}
{"angle": "C4-C3-C8", "value_degrees": 118.2}
{"angle": "C3-C4-C5", "value_degrees": 115.4}
{"angle": "C4-C5-C6", "value_degrees": 120.6}
{"angle": "C4-C5-C12", "value_degrees": 129.7}
{"angle": "C6-C5-C12", "value_degrees": 109.7}
{"angle": "C5-C6-N7", "value_degrees": 125.5}
{"angle": "C5-C6-C10", "value_degrees": 110.4}
{"angle": "N7-C6-C10", "value_degrees": 124.0}
{"angle": "C6-N7-C8", "value_degrees": 112.2}
{"angle": "N7-C8-N9", "value_degrees": 127.1}

O=C(O)[C@H](NOc1ccccc1)c1ccncc1:

{"bond": "O1=C2", "length_angstrom": 1.202}
{"bond": "C2-O3", "length_angstrom": 1.340}
{"bond": "C2-C4", "length_angstrom": 1.520}
{"bond": "C4-N5", "length_angstrom": 1.459}
{"bond": "N5-O6", "length_angstrom": 1.434}
{"bond": "O6-C7", "length_angstrom": 1.376}
{"bond": "C7:C8", "length_angstrom": 1.388}
{"bond": "C8:C9", "length_angstrom": 1.394}
{"bond": "C9:C10", "length_angstrom": 1.387}
{"bond": "C10:C11", "length_angstrom": 1.393}
{"bond": "C11:C12", "length_angstrom": 1.386}
{"bond": "C4-C13", "length_angstrom": 1.511}
{"bond": "C13:C14", "length_angstrom": 1.391}
{"bond": "C14:C15", "length_angstrom": 1.390}
{"bond": "C15:N16", "length_angstrom": 1.335}
{"bond": "N16:C17", "length_angstrom": 1.335}
{"bond": "C17:C18", "length_angstrom": 1.389}
{"bond": "C12:C7", "length_angstrom": 1.393}
{"bond": "C18:C13", "length_angstrom": 1.390}

{"angle": "O1-C2-O3", "value_degrees": 124.0}
{"angle": "O1-C2-C4", "value_degrees": 124.0}
{"angle": "O3-C2-C4", "value_degrees": 112.0}
{"angle": "C2-C4-N5", "value_degrees": 111.5}
{"angle": "C2-C4-C13", "value_degrees": 110.6}
{"angle": "N5-C4-C13", "value_degrees": 108.2}
{"angle": "C4-N5-O6", "value_degrees": 106.2}
{"angle": "N5-O6-C7", "value_degrees": 112.3}
{"angle": "O6-C7-C8", "value_degrees": 124.4}
{"angle": "O6-C7-C12", "value_degrees": 114.6}
{"angle": "C8-C7-C12", "value_degrees": 121.0}
{"angle": "C7-C8-C9", "value_degrees": 118.7}
{"angle": "C8-C9-C10", "value_degrees": 121.1}
{"angle": "C9-C10-C11", "value_degrees": 119.3}

CC(=O)O[C@H]1CCC[C@@H](C=O)N1:

{"bond": "C1-C2", "length_angstrom": 1.498}
{"bond": "C2=O3", "length_angstrom": 1.206}
{"bond": "C2-O4", "length_angstrom": 1.345}
{"bond": "O4-C5", "length_angstrom": 1.435}
{"bond": "C5-C6", "length_angstrom": 1.510}
{"bond": "C6-C7", "length_angstrom": 1.522}
{"bond": "C7-C8", "length_angstrom": 1.522}
{"bond": "C8-C9", "length_angstrom": 1.527}
{"bond": "C9-C10", "length_angstrom": 1.510}
{"bond": "C10=O11", "length_angstrom": 1.206}
{"bond": "C9-N12", "length_angstrom": 1.461}
{"bond": "N12-C5", "length_angstrom": 1.448}

{"angle": "C1-C2-O3", "value_degrees": 125.4}
{"angle": "C1-C2-O4", "value_degrees": 111.1}
{"angle": "O3-C2-O4", "value_degrees": 123.5}
{"angle": "C2-O4-C5", "value_degrees": 115.8}
{"angle": "O4-C5-C6", "value_degrees": 106.4}
{"angle": "O4-C5-N12", "value_degrees": 108.9}
{"angle": "C6-C5-N12", "value_degrees": 111.1}
{"angle": "C5-C6-C7", "value_degrees": 110.4}
{"angle": "C6-C7-C8", "value_degrees": 109.9}
{"angle": "C7-C8-C9", "value_degrees": 110.1}
{"angle": "C8-C9-C10", "value_degrees": 108.1}
{"angle": "C8-C9-N12", "value_degrees": 110.2}
{"angle": "C10-C9-N12", "value_degrees": 108.3}
{"angle": "C9-C10-O11", "value_degrees": 123.8}

O=[N+]([O-])c1ccc(/C=C/C=N\Cl)cc1:

{"bond": "O1=N2", "length_angstrom": 1.222}
{"bond": "N2-O3", "length_angstrom": 1.222}
{"bond": "N2-C4", "length_angstrom": 1.468}
{"bond": "C4:C5", "length_angstrom": 1.389}
{"bond": "C5:C6", "length_angstrom": 1.384}
{"bond": "C6:C7", "length_angstrom": 1.401}
{"bond": "C7-C8", "length_angstrom": 1.462}
{"bond": "C8=C9", "length_angstrom": 1.345}
{"bond": "C9-C10", "length_angstrom": 1.448}
{"bond": "C10=N11", "length_angstrom": 1.284}
{"bond": "N11-Cl12", "length_angstrom": 1.734}
{"bond": "C7:C13", "length_angstrom": 1.399}
{"bond": "C13:C14", "length_angstrom": 1.387}
{"bond": "C14:C4", "length_angstrom": 1.384}

{"angle": "O1-N2-O3", "value_degrees": 125.0}
{"angle": "O1-N2-C4", "value_degrees": 117.5}
{"angle": "O3-N2-C4", "value_degrees": 117.5}
{"angle": "N2-C4-C5", "value_degrees": 118.8}
{"angle": "N2-C4-C14", "value_degrees": 118.9}
{"angle": "C5-C4-C14", "value_degrees": 122.3}
{"angle": "C4-C5-C6", "value_degrees": 118.7}
{"angle": "C5-C6-C7", "value_degrees": 120.8}
{"angle": "C6-C7-C8", "value_degrees": 122.7}
{"angle": "C6-C7-C13", "value_degrees": 118.8}
{"angle": "C8-C7-C13", "value_degrees": 118.5}
{"angle": "C7-C8-C9", "value_degrees": 126.4}
{"angle": "C8-C9-C10", "value_degrees": 120.1}
{"angle": "C9-C10-N11", "value_degrees": 130.3}

CCC/N=C(/CN)OC:

{"bond": "C1-C2", "length_angstrom": 1.521}
{"bond": "C2-C3", "length_angstrom": 1.519}
{"bond": "C3-N4", "length_angstrom": 1.458}
{"bond": "N4=C5", "length_angstrom": 1.264}
{"bond": "C5-C6", "length_angstrom": 1.515}
{"bond": "C6-N7", "length_angstrom": 1.448}
{"bond": "C5-O8", "length_angstrom": 1.363}
{"bond": "O8-C9", "length_angstrom": 1.423}

{"angle": "C1-C2-C3", "value_degrees": 112.3}
{"angle": "C2-C3-N4", "value_degrees": 110.1}
{"angle": "C3-N4-C5", "value_degrees": 117.8}
{"angle": "N4-C5-C6", "value_degrees": 120.9}
{"angle": "N4-C5-O8", "value_degrees": 120.6}
{"angle": "C6-C5-O8", "value_degrees": 118.5}
{"angle": "C5-C6-N7", "value_degrees": 115.0}
{"angle": "C5-O8-C9", "value_degrees": 119.3}